# Conformers (computed, isolated molecules, atoms numbered as in the SMILES, hydrogens last, ±0.1 kcal/mol)

## N#CCOC(=S)CC(N)=O

conformer,shape,relative energy (kcal/mol)
1,C2-C3-O4-C5 74°; C3-O4-C5-S6 4°; O4-C5-C7-C8 77°; C5-C7-C8-N9 37°; C7-C8-N9-H15 179°,0.00
2,C2-C3-O4-C5 -178°; C3-O4-C5-S6 5°; O4-C5-C7-C8 80°; C5-C7-C8-N9 177°; C7-C8-N9-H15 -5°,1.19
3,C2-C3-O4-C5 79°; C3-O4-C5-S6 -4°; O4-C5-C7-C8 -78°; C5-C7-C8-N9 -177°; C7-C8-N9-H15 175°,1.20
4,C2-C3-O4-C5 -179°; C3-O4-C5-S6 5°; O4-C5-C7-C8 74°; C5-C7-C8-N9 -172°; C7-C8-N9-H15 8°,1.22

## CP(C)[C@@H]1CC[C@@H]2CC[C@H](NC(=O)c3nnno3)[C@@H]2C1

conformer,shape,relative energy (kcal/mol)
1,C1-P2-C4-C5 -71°; C9-C10-N11-C12 163°; C10-N11-C12-O13 -4°; N11-C12-C14-N15 -5°; P2 on C4 equatorial; C8 on C7 axial; C10 on C19 equatorial,0.00
2,C1-P2-C4-C5 -179°; C9-C10-N11-C12 163°; C10-N11-C12-O13 -4°; N11-C12-C14-N15 -6°; P2 on C4 equatorial; C8 on C7 axial; C10 on C19 equatorial,1.04
3,C1-P2-C4-C5 45°; C9-C10-N11-C12 162°; C10-N11-C12-O13 -3°; N11-C12-C14-N15 -4°; P2 on C4 equatorial; C8 on C7 axial; C10 on C19 equatorial,1.19

## CP(C)[C@@H]1CC[C@@H]2CC[C@H](NC(=O)c3nnno3)[C@H]2C1

conformer,shape,relative energy (kcal/mol)
1,C1-P2-C4-C5 -70°; C9-C10-N11-C12 146°; C10-N11-C12-O13 -2°; N11-C12-C14-N15 -3°; P2 on C4 axial; C8 on C7 equatorial; C10 on C19 equatorial,0.00
2,C1-P2-C4-C5 -157°; C9-C10-N11-C12 145°; C10-N11-C12-O13 -2°; N11-C12-C14-N15 -2°; P2 on C4 axial; C8 on C7 equatorial; C10 on C19 equatorial,3.06
3,C1-P2-C4-C5 -73°; C9-C10-N11-C12 143°; C10-N11-C12-O13 -2°; N11-C12-C14-N15 -2°; P2 on C4 axial; C8 on C7 equatorial; C10 on C19 equatorial,3.07
4,C1-P2-C4-C5 -165°; C9-C10-N11-C12 85°; C10-N11-C12-O13 2°; N11-C12-C14-N15 180°; P2 on C4 axial; C8 on C7 equatorial; C10 on C19 equatorial,3.32
5,C1-P2-C4-C5 -158°; C9-C10-N11-C12 78°; C10-N11-C12-O13 0°; N11-C12-C14-N15 -2°; P2 on C4 axial; C8 on C7 equatorial; C10 on C19 equatorial,3.60

## O/N=C/c1ccc(OC(F)(F)F)nc1

conformer,shape,relative energy (kcal/mol)
1,H15-O1-N2-C3 180°; N2-C3-C4-C5 0°; C6-C7-O8-C9 180°; C7-O8-C9-F10 62°,0.00
2,H15-O1-N2-C3 -180°; N2-C3-C4-C5 -179°; C6-C7-O8-C9 -180°; C7-O8-C9-F10 -62°,0.96
3,H15-O1-N2-C3 180°; N2-C3-C4-C5 0°; C6-C7-O8-C9 1°; C7-O8-C9-F10 180°,1.75
4,H15-O1-N2-C3 180°; N2-C3-C4-C5 179°; C6-C7-O8-C9 0°; C7-O8-C9-F10 -180°,2.49
5,H15-O1-N2-C3 -180°; N2-C3-C4-C5 -178°; C6-C7-O8-C9 -87°; C7-O8-C9-F10 -177°,2.93

## C[C@@H]1NCN[C@@H]2NCN[C@@H]3N[C@@H](NO)[C@H](C(F)(F)F)C[C@]231

conformer,shape,relative energy (kcal/mol)
1,N11-C12-N13-O14 76°; C12-N13-O14-H39 -107°; C12-C15-C16-F17 -180°; C1 on C2 equatorial; N7 on C6 equatorial; C20 on C21 axial; C10 on C21 equatorial; N5 on C6 equatorial; N11 on C10 equatorial; C20 on C21 axial; C2 on C21 equatorial; N9 on C10 axial; N13 on C12 equatorial; C16 on C15 equatorial; C2 on C21 axial; C6 on C21 equatorial,0.00
2,N11-C12-N13-O14 76°; C12-N13-O14-H39 -108°; C12-C15-C16-F17 60°; C1 on C2 equatorial; N7 on C6 equatorial; C20 on C21 axial; C10 on C21 equatorial; N5 on C6 equatorial; N11 on C10 equatorial; C20 on C21 axial; C2 on C21 equatorial; N9 on C10 axial; N13 on C12 equatorial; C16 on C15 equatorial; C2 on C21 axial; C6 on C21 equatorial,1.83
3,N11-C12-N13-O14 -59°; C12-N13-O14-H39 -123°; C12-C15-C16-F17 -54°; C1 on C2 equatorial; N7 on C6 equatorial; C20 on C21 axial; C10 on C21 equatorial; N5 on C6 equatorial; N11 on C10 equatorial; C20 on C21 axial; C2 on C21 equatorial; N9 on C10 axial; N13 on C12 equatorial; C16 on C15 equatorial; C2 on C21 axial; C6 on C21 equatorial,2.27
4,N11-C12-N13-O14 -58°; C12-N13-O14-H39 -124°; C12-C15-C16-F17 71°,2.60
5,N11-C12-N13-O14 -59°; C12-N13-O14-H39 -123°; C12-C15-C16-F17 67°,2.70

## C[C@@H]1NCN[C@@H]2NCN[C@@H]3N[C@H](NO)[C@H](C(F)(F)F)C[C@@]231

conformer,shape,relative energy (kcal/mol)
1,N11-C12-N13-O14 175°; C12-N13-O14-H39 -122°; C12-C15-C16-F17 84°; C1 on C2 axial; N7 on C6 axial; C20 on C21 axial; C10 on C21 equatorial; N5 on C6 equatorial; N11 on C10 equatorial; C20 on C21 equatorial; C2 on C21 axial; N9 on C10 equatorial; N13 on C12 equatorial; C16 on C15 axial; C2 on C21 axial; C6 on C21 equatorial,0.00
2,N11-C12-N13-O14 71°; C12-N13-O14-H39 -130°; C12-C15-C16-F17 -41°; C1 on C2 axial; N7 on C6 axial; C20 on C21 axial; C10 on C21 equatorial; N5 on C6 equatorial; N11 on C10 equatorial; C20 on C21 equatorial; C2 on C21 axial; N9 on C10 equatorial; N13 on C12 equatorial; C16 on C15 axial; C2 on C21 axial; C6 on C21 equatorial,0.48
3,N11-C12-N13-O14 63°; C12-N13-O14-H39 126°; C12-C15-C16-F17 163°,3.07
4,N11-C12-N13-O14 -70°; C12-N13-O14-H39 106°; C12-C15-C16-F17 166°,3.48